Binding of pairs of molecules, computed (isolated molecules, best geometry found, against the relaxed molecules far apart, machine-learned potential, ±0.004 eV):

{"pair": "N#C[C@@H](N)CBr with COC", "binding_energy_ev": 0.298, "closest_contact": "H···O 2.08 Å"}
{"pair": "O=C(O)CNO with O", "binding_energy_ev": 0.375, "closest_contact": "H···O 1.77 Å"}
{"pair": "N#Cc1ccccc1 with CC(C)C", "binding_energy_ev": 0.138, "closest_contact": "C···H 2.91 Å"}
{"pair": "CC(N)(N)C#N with c1ccoc1", "binding_energy_ev": 0.242, "closest_contact": "H···C 2.61 Å"}
{"pair": "O=NCCBr with CS", "binding_energy_ev": 0.162, "closest_contact": "N···H 2.70 Å"}
{"pair": "Fn1cccc1 with CF", "binding_energy_ev": 0.108, "closest_contact": "H···F 2.54 Å"}